## Electron affinities of radicals (calculated, isolated molecules, 298.15 K, ±0.6 kcal/mol)

radical	anion	electron affinity (kcal/mol)
CC(C)C1CCC[C](C#N)O1	CC(C)C1CCC[C-](C#N)O1	27.2
CC(=O)OCNC(=O)[C](N)Br	CC(=O)OCNC(=O)[C-](N)Br	36.7
COC(=O)[C]1CCCC(C#N)(OC)C1	COC(=O)[C-]1CCCC(C#N)(OC)C1	44.4
CC(=O)[CH]NC(=O)c1cccc(C)c1	CC(=O)[CH-]NC(=O)c1cccc(C)c1	44.5
CC(CC[O])Cc1ccccc1	CC(CC[O-])Cc1ccccc1	48.6
CC(C)(C)CC=C[S]	CC(C)(C)CC=C[S-]	50.9
[CH2]C(=O)OCNC(=O)C(N)Br	[CH2-]C(=O)OCNC(=O)C(N)Br	53.9
[O]CCc1ccc(CO)cc1C=O	O=Cc1cc(CO)ccc1CC[O-]	54.6
[NH]C(NC(=O)c1cc(C=O)cnn1)c1nnon1	[NH-]C(NC(=O)c1cc(C=O)cnn1)c1nnon1	54.9
[CH2]C(=O)CNC(=O)c1cccc(C)c1	[CH2-]C(=O)CNC(=O)c1cccc(C)c1	56.1
[O]Cc1cccnc1Cc1ccccc1	[O-]Cc1cccnc1Cc1ccccc1	57.3
[O]Cc1ccc(CCO)c(C=O)c1	O=Cc1cc(C[O-])ccc1CCO	58.8
O=C([CH]c1ccncc1)SCC(F)(F)F	O=C([CH-]c1ccncc1)SCC(F)(F)F	69.9
[CH2]S(=O)(=O)c1ccnc(C(=O)O)n1	[CH2-]S(=O)(=O)c1ccnc(C(=O)O)n1	73.4
CC(=O)C[N]C(=O)c1cccc(C)c1	CC(=O)C[N-]C(=O)c1cccc(C)c1	75.6
CC(=O)OC[N]C(=O)C(N)Br	CC(=O)OC[N-]C(=O)C(N)Br	81.6
NC([N]C(=O)c1cc(C=O)cnn1)c1nnon1	NC([N-]C(=O)c1cc(C=O)cnn1)c1nnon1	93.0
CS(=O)(=O)c1ccnc(C([O])=O)n1	CS(=O)(=O)c1ccnc(C(=O)[O-])n1	94.4